## Calculated dissociation curves (gas phase, molecules kept rigid in the shapes that they have in contact, zero with the same shapes far apart, from a machine-learned potential, ±0.1 kcal/mol)

### C[P@@H]P(C)C and CNC, P···N

| distance (Å) | energy (kcal/mol) |
| --- | --- |
| 2.97 | -2.4 |
| 3.17 | -3.9 |
| 3.37 | -4.2 |
| 3.57 | -4.0 |
| 3.77 | -3.5 |
| 4.07 | -2.8 |
| 4.37 | -2.1 |
| 4.87 | -1.3 |
| 5.37 | -0.8 |
| 6.37 | -0.3 |
| 7.37 | -0.2 |
| 9.37 | 0.0 |

### c1cc[nH]c1 and CS(C)=O, H···O

| distance (Å) | energy (kcal/mol) |
| --- | --- |
| 1.49 | -4.1 |
| 1.69 | -8.9 |
| 1.89 | -10.0 |
| 2.09 | -9.4 |
| 2.29 | -8.3 |
| 2.59 | -6.4 |
| 2.89 | -4.8 |
| 3.39 | -3.0 |
| 3.89 | -1.9 |
| 4.89 | -0.8 |
| 5.89 | -0.4 |
| 7.89 | -0.2 |

### Br and C[N+](=O)[O-], Br···O

| distance (Å) | energy (kcal/mol) |
| --- | --- |
| 3.03 | -1.7 |
| 3.23 | -3.9 |
| 3.43 | -4.3 |
| 3.63 | -4.1 |
| 3.83 | -3.5 |
| 4.13 | -2.6 |
| 4.43 | -1.8 |
| 4.93 | -1.0 |
| 5.43 | -0.5 |
| 6.43 | -0.2 |
| 7.43 | 0.0 |
| 9.43 | 0.0 |

### C[C@@H]([SiH3])C#N and CCl, C···Cl

| distance (Å) | energy (kcal/mol) |
| --- | --- |
| 3.07 | -2.6 |
| 3.27 | -4.2 |
| 3.47 | -4.6 |
| 3.67 | -4.4 |
| 3.87 | -3.9 |
| 4.17 | -3.1 |
| 4.47 | -2.5 |
| 4.97 | -1.6 |
| 5.47 | -1.1 |
| 6.47 | -0.6 |
| 7.47 | -0.3 |
| 9.47 | -0.1 |

### CONC(=O)O and C=C, H···C

| distance (Å) | energy (kcal/mol) |
| --- | --- |
| 1.95 | -2.3 |
| 2.15 | -4.4 |
| 2.35 | -4.9 |
| 2.55 | -4.6 |
| 2.75 | -4.0 |
| 3.05 | -3.1 |
| 3.35 | -2.3 |
| 3.85 | -1.3 |
| 4.35 | -0.8 |
| 5.35 | -0.3 |
| 6.35 | -0.1 |
| 8.35 | 0.0 |

### CCCCCF and Br, F···Br

| distance (Å) | energy (kcal/mol) |
| --- | --- |
| 3.04 | -2.1 |
| 3.24 | -4.1 |
| 3.44 | -4.5 |
| 3.64 | -4.2 |
| 3.84 | -3.7 |
| 4.14 | -2.9 |
| 4.44 | -2.2 |
| 4.94 | -1.4 |
| 5.44 | -0.9 |
| 6.44 | -0.4 |
| 7.44 | -0.2 |
| 9.44 | -0.1 |